Geometry (computed, gas phase, Å, at the energy minimum)

O=[N+]([O-])c1nnn(CC(O)O)n1, C3H5N5O4:

Rotational constants (GHz): 1.936, 0.601, 0.511

17
O=[N+]([O-])c1nnn(CC(O)O)n1 C3H5N5O4
H -0.681 -1.607 -0.716
H -1.797 1.712 0.012
C 1.978 0.299 0.061
O 3.143 -1.553 -0.555
N 0.614 1.816 0.548
O -1.646 -1.568 -0.703
H -1.487 0.929 -1.562
N 3.212 -0.459 -0.019
H -3.108 -0.346 -0.154
H -2.068 -1.365 1.692
C -2.032 -0.437 0.008
C -1.373 0.846 -0.485
N 1.871 1.472 0.691
N 0.856 -0.129 -0.490
N 0.041 0.854 -0.158
O -1.726 -0.526 1.372
O 4.203 0.062 0.456

O=C(Nc1cccc(OC(F)(F)F)n1)Oc1ncncn1, C10H6F3N5O3:

Rotational constants (GHz): 0.777, 0.116, 0.106

27
O=C(Nc1cccc(OC(F)(F)F)n1)Oc1ncncn1 C10H6F3N5O3
C 0.153 -0.885 -0.950
H -0.188 0.735 5.007
C 0.062 -1.264 -3.250
C 0.095 0.214 1.251
C -0.219 -0.900 2.019
C -1.558 -2.321 -4.334
F 0.776 4.911 3.676
H -0.373 -1.859 1.558
C 0.511 -2.274 -5.170
O -0.109 -2.015 -0.657
C -0.321 -0.710 3.394
C 0.659 3.882 2.854
C -0.119 0.541 3.949
N -0.742 -2.699 -5.316
H -0.561 -1.549 4.030
C 0.185 1.566 3.062
H 1.217 -2.538 -5.946
O 0.489 -0.477 -2.225
H 0.470 1.083 -0.555
F 1.797 3.751 2.188
F -0.307 4.149 1.988
N 0.295 1.433 1.762
H -2.593 -2.627 -4.404
N -1.219 -1.591 -3.275
O 0.381 2.803 3.634
N 0.237 0.197 -0.137
N 0.982 -1.554 -4.152

FC(F)(F)c1ccc([C@@H]2CCC=C[C@@H]2Cl)cc1, C13H12ClF3:

Rotational constants (GHz): 1.102, 0.185, 0.179

29
FC(F)(F)c1ccc([C@@H]2CCC=C[C@@H]2Cl)cc1 C13H12ClF3
F 1.501 -5.024 1.221
C -1.677 1.143 -0.765
H -2.220 0.315 -1.214
H 0.964 3.025 -2.258
C 0.609 -0.389 1.298
C 0.338 -2.828 -0.009
H -1.369 4.243 -2.267
H 0.059 0.670 -1.833
H -0.279 -1.672 -1.700
H 0.241 -3.775 -0.519
H 0.729 4.165 -0.956
H 0.711 0.552 1.820
H 1.653 1.871 -0.243
H -3.035 2.593 -1.722
C -2.000 2.428 -1.455
C 0.372 3.214 -1.356
F -0.041 -4.548 2.641
H 1.251 -1.543 2.990
C -0.173 0.851 -0.776
C 0.774 -2.788 1.310
C 0.591 2.097 -0.343
C -1.073 3.347 -1.736
C 0.046 -1.641 -0.667
C 1.057 -4.065 2.041
Cl -2.322 1.217 0.926
F 1.978 -3.901 2.998
C 0.909 -1.570 1.965
H 0.229 2.420 0.636
C 0.175 -0.409 -0.026

FC(F)(F)c1ccc([C@@H]2CCC=C[C@H]2Cl)cc1, C13H12ClF3:

Rotational constants (GHz): 1.000, 0.187, 0.174

29
FC(F)(F)c1ccc([C@@H]2CCC=C[C@H]2Cl)cc1 C13H12ClF3
F -4.315 3.003 0.079
H 1.628 -0.161 -1.817
C -0.842 2.610 0.849
F -2.917 4.280 -0.939
C -0.086 0.411 0.174
C -2.273 1.209 -0.493
H 1.054 1.766 1.379
C 2.609 -1.988 -1.193
H 1.850 -0.278 0.700
H -0.487 -2.196 0.607
C -1.298 0.222 -0.493
H -1.489 -0.705 -1.018
H -3.210 1.051 -1.007
F -3.006 4.288 1.210
H 3.079 -3.939 -0.240
H 2.791 -2.422 -2.178
H 0.575 -1.564 -1.745
H 1.354 -3.885 1.441
C -2.042 2.405 0.180
C 2.415 -3.085 -0.189
C 0.126 1.613 0.845
Cl 0.354 -1.545 2.673
C 0.972 -0.661 0.173
C 0.519 -1.915 0.917
C 1.403 -1.059 -1.242
C -3.072 3.492 0.138
H 3.509 -1.421 -0.940
H -0.670 3.535 1.378
C 1.468 -3.060 0.751

C#CC[C@@H](C=C)S/C=C/CC, C10H14S:

Rotational constants (GHz): 1.869, 0.383, 0.360

25
C#CC[C@@H](C=C)S/C=C/CC C10H14S
H 2.428 -1.546 -2.107
C 1.191 2.534 2.131
H 1.061 1.005 3.659
H 1.919 2.460 4.174
C 1.079 2.092 3.587
C 0.140 1.321 0.216
S -1.233 0.902 -0.789
H 1.587 -1.929 -0.505
C 0.025 2.071 1.315
C -1.928 -2.825 -2.185
C -1.804 -4.006 -2.386
H 0.162 2.471 4.038
H 2.114 2.155 1.690
H -1.700 -5.046 -2.570
C 1.538 -1.500 -1.497
H 0.379 -0.518 -2.948
C -2.058 -1.396 -1.916
C 0.414 -0.947 -1.953
H -0.736 -1.376 -0.211
H -2.960 -1.214 -1.330
H 1.247 3.625 2.092
H -2.169 -0.852 -2.857
C -0.843 -0.846 -1.158
H -0.964 2.369 1.650
H 1.110 0.994 -0.143

C#CC[C@@H](C=C)S/C=C\CC, C10H14S:

Rotational constants (GHz): 1.173, 0.675, 0.528

25
C#CC[C@@H](C=C)S/C=C\CC C10H14S
H -1.755 1.728 -2.717
C -0.122 -2.301 0.290
C -0.192 1.626 -1.286
H -0.998 -0.185 -4.100
C 0.607 -1.364 1.138
H 2.401 0.119 2.319
H -0.250 0.938 3.632
H 2.139 1.285 3.722
H 0.527 1.989 0.659
C 1.713 0.612 2.992
H 1.248 -0.741 0.512
H -1.754 0.265 -1.748
C -1.108 0.970 -2.269
H 0.569 2.282 -1.699
H 1.256 -1.921 1.816
H -1.032 -1.098 2.503
C -0.318 -0.471 1.964
C -0.205 1.479 0.044
S -1.414 0.543 0.907
C -0.732 -3.076 -0.403
C 0.397 0.409 2.942
H 0.334 0.950 -3.892
H 0.287 -0.539 -2.946
C -0.325 0.257 -3.368
H -1.273 -3.756 -1.013